Conformers of CC(=O)CC[C@H](N=O)c1ccco1, computed (isolated molecules, atoms numbered as in the SMILES, hydrogens last, ±0.1 kcal/mol):

| conformer | shape | energy above the lowest (kcal/mol) |
| --- | --- | --- |
| 1 | C1-C2-C4-C5 167°; C2-C4-C5-C6 -67°; C4-C5-C6-N7 -65°; C5-C6-N7-O8 106°; C5-C6-C9-C10 -142° | 0.00 |
| 2 | C1-C2-C4-C5 -168°; C2-C4-C5-C6 64°; C4-C5-C6-N7 176°; C5-C6-N7-O8 -4°; C5-C6-C9-C10 78° | 0.51 |
| 3 | C1-C2-C4-C5 -180°; C2-C4-C5-C6 -68°; C4-C5-C6-N7 -68°; C5-C6-N7-O8 -11°; C5-C6-C9-C10 -127° | 0.59 |
| 4 | C1-C2-C4-C5 166°; C2-C4-C5-C6 -68°; C4-C5-C6-N7 -68°; C5-C6-N7-O8 96°; C5-C6-C9-C10 94° | 1.19 |
| 5 | C1-C2-C4-C5 103°; C2-C4-C5-C6 69°; C4-C5-C6-N7 -175°; C5-C6-N7-O8 -1°; C5-C6-C9-C10 -122° | 1.35 |